Geometry, computed (isolated molecules, Å, at the energy minimum):

COC[C@H]1C=CCC[C@H]1C(C)=O, C10H16O2

28
COC[C@H]1C=CCC[C@H]1C(C)=O C10H16O2
C -2.043 2.400 -0.810
O -0.736 2.045 -0.412
C -0.737 1.175 0.701
C 0.595 0.438 0.720
C 0.889 -0.097 2.093
C 0.926 -1.394 2.404
C 0.645 -2.483 1.412
C -0.048 -1.942 0.170
C 0.655 -0.688 -0.336
C 0.080 -0.226 -1.666
C 0.977 0.608 -2.540
O -1.034 -0.554 -2.016
H -1.950 3.097 -1.638
H -2.587 2.884 0.007
H -2.596 1.517 -1.140
H -0.875 1.746 1.626
H -1.562 0.459 0.620
H 1.354 1.190 0.480
H 1.086 0.641 2.863
H 1.173 -1.685 3.417
H 0.032 -3.254 1.880
H 1.586 -2.972 1.138
H -1.087 -1.702 0.399
H -0.074 -2.694 -0.618
H 1.714 -0.915 -0.497
H 0.403 1.042 -3.352
H 1.452 1.394 -1.956
H 1.763 -0.029 -2.950

Rotational constants (GHz): 1.375, 0.753, 0.598

COc1ccc(/C=C/C(=O)CC2CCC2)cc1, C15H18O2

35
COc1ccc(/C=C/C(=O)CC2CCC2)cc1 C15H18O2
C -2.615 6.171 -2.388
O -1.551 5.303 -2.731
C -1.361 4.219 -1.939
C -2.130 3.912 -0.822
C -1.834 2.766 -0.087
C -0.789 1.915 -0.438
C -0.537 0.731 0.374
C 0.411 -0.199 0.181
C 0.538 -1.353 1.101
O -0.188 -1.500 2.067
C 1.633 -2.343 0.769
C 1.666 -3.539 1.686
C 2.668 -4.675 1.379
C 1.586 -5.685 1.823
C 0.530 -4.582 1.591
C -0.027 2.247 -1.570
C -0.305 3.377 -2.309
H -2.607 6.960 -3.131
H -3.573 5.649 -2.419
H -2.467 6.601 -1.396
H -2.948 4.545 -0.515
H -2.434 2.530 0.782
H -1.188 0.585 1.230
H 1.108 -0.145 -0.647
H 2.585 -1.801 0.789
H 1.495 -2.660 -0.270
H 1.770 -3.212 2.721
H 3.620 -4.674 1.907
H 2.855 -4.746 0.307
H 1.493 -6.609 1.257
H 1.682 -5.924 2.881
H -0.293 -4.492 2.293
H 0.132 -4.625 0.576
H 0.795 1.614 -1.874
H 0.280 3.637 -3.179

Rotational constants (GHz): 2.282, 0.124, 0.119

COc1ccc(/C=C\C(=O)CC2CCC2)cc1, C15H18O2

35
COc1ccc(/C=C\C(=O)CC2CCC2)cc1 C15H18O2
C 1.536 -4.052 0.466
O 2.433 -3.160 -0.168
C 1.894 -2.073 -0.775
C 2.804 -1.193 -1.368
C 2.350 -0.058 -2.010
C 0.983 0.248 -2.062
C 0.532 1.479 -2.723
C -0.497 2.254 -2.354
C -1.347 2.091 -1.137
O -2.557 2.045 -1.238
C -0.657 2.117 0.211
C -1.554 1.712 1.355
C -0.947 1.628 2.773
C -1.849 0.401 3.031
C -1.963 0.229 1.500
C 0.088 -0.653 -1.492
C 0.529 -1.807 -0.848
H 0.971 -3.548 1.252
H 2.150 -4.832 0.903
H 0.844 -4.493 -0.253
H 3.858 -1.424 -1.312
H 3.063 0.616 -2.466
H 1.080 1.764 -3.615
H -0.790 3.080 -2.991
H 0.240 1.495 0.171
H -0.301 3.145 0.343
H -2.449 2.334 1.366
H 0.103 1.335 2.724
H -1.046 2.492 3.427
H -1.436 -0.422 3.609
H -2.802 0.699 3.466
H -1.172 -0.422 1.124
H -2.917 -0.077 1.078
H -0.976 -0.468 -1.563
H -0.196 -2.484 -0.423

Rotational constants (GHz): 0.576, 0.336, 0.240

CC(=O)[C@]12CCC[C@H]1CCC[C@@H]2S(C)(=O)=O, C12H20O3S

36
CC(=O)[C@]12CCC[C@H]1CCC[C@@H]2S(C)(=O)=O C12H20O3S
C -0.336 2.629 -0.863
C 0.606 1.459 -0.781
O 1.790 1.611 -1.016
C 0.117 0.028 -0.471
C 0.243 -0.741 -1.805
C -0.968 -0.260 -2.614
C -2.060 0.079 -1.569
C -1.396 -0.087 -0.185
C -1.771 -1.458 0.390
C -0.899 -1.880 1.559
C 0.559 -1.934 1.124
C 1.039 -0.577 0.612
S 1.257 0.544 2.039
C 2.879 1.216 1.844
O 1.274 -0.234 3.246
O 0.309 1.623 1.915
H -0.841 2.614 -1.829
H 0.250 3.540 -0.791
H -1.084 2.601 -0.077
H 1.197 -0.544 -2.289
H 0.173 -1.812 -1.617
H -1.299 -1.007 -3.333
H -0.699 0.629 -3.185
H -2.914 -0.593 -1.651
H -2.442 1.088 -1.716
H -1.711 0.677 0.524
H -2.823 -1.424 0.681
H -1.696 -2.214 -0.399
H -1.009 -1.180 2.390
H -1.209 -2.859 1.927
H 1.198 -2.255 1.944
H 0.673 -2.661 0.317
H 2.044 -0.662 0.193
H 3.600 0.407 1.914
H 2.947 1.735 0.893
H 3.000 1.902 2.680

Rotational constants (GHz): 0.741, 0.498, 0.381

CC(=O)[C@]12CCC[C@@H]1CCC[C@H]2S(C)(=O)=O, C12H20O3S

36
CC(=O)[C@]12CCC[C@@H]1CCC[C@H]2S(C)(=O)=O C12H20O3S
C 2.808 -0.116 0.486
C 1.712 -0.586 -0.450
O 2.005 -1.137 -1.487
C 0.252 -0.369 -0.012
C -0.031 -1.460 1.044
C -0.134 -2.743 0.197
C -0.662 -2.293 -1.189
C -0.769 -0.767 -1.094
C -0.678 0.064 -2.360
C -0.842 1.538 -1.990
C 0.171 1.969 -0.933
C 0.121 1.123 0.352
S -1.307 1.595 1.353
C -0.782 1.247 3.008
O -2.444 0.764 1.072
O -1.435 3.020 1.250
H 3.682 -0.742 0.335
H 2.511 -0.131 1.533
H 3.078 0.909 0.226
H -0.995 -1.250 1.507
H 0.724 -1.531 1.828
H -0.783 -3.474 0.674
H 0.848 -3.202 0.093
H 0.028 -2.586 -1.977
H -1.634 -2.731 -1.412
H -1.738 -0.543 -0.641
H 0.279 -0.101 -2.857
H -1.464 -0.236 -3.056
H -1.853 1.709 -1.611
H -0.722 2.172 -2.870
H 0.041 3.018 -0.674
H 1.180 1.856 -1.342
H 0.942 1.439 1.000
H -1.635 1.502 3.633
H -0.540 0.194 3.111
H 0.066 1.880 3.253

Rotational constants (GHz): 0.728, 0.425, 0.406